Geometry (computed, gas phase, Å, at the energy minimum):

25
C8H12F2O2S
H -1.567 -3.473 2.131
H -3.166 -1.699 2.358
F -0.515 2.111 -1.518
H -3.009 -0.126 1.404
C 1.572 1.532 0.474
H -0.892 -3.550 0.494
C -0.155 0.826 -1.233
C -2.621 -1.102 1.645
H 0.864 2.348 0.608
C -1.511 -1.609 1.102
S 3.216 2.212 0.213
C 2.228 1.366 -1.911
H -1.170 1.002 0.639
H 1.567 0.885 1.348
C -0.948 -2.956 1.404
F -0.313 0.123 -2.392
H 1.686 1.681 -2.799
H -2.134 0.284 -0.674
O 2.843 2.538 -1.374
C -1.146 0.315 -0.210
H 0.062 -2.861 1.801
H 1.536 -0.289 -0.687
O -0.725 -0.967 0.188
C 1.301 0.764 -0.829
H 2.999 0.644 -2.183

Structure: C=C(C)OCC(F)(F)[C@H]1COSC1

31
C12H15N2OP
H -2.800 2.631 -3.850
H 1.383 2.405 1.901
H 1.383 0.320 3.279
C -2.674 -0.653 0.136
H 2.487 -1.999 1.780
N -3.897 1.883 -2.263
C -0.449 -0.346 -1.552
C -2.734 0.258 -0.945
C 2.317 1.980 2.263
C 2.152 0.503 2.519
C -1.536 -1.384 0.341
H 0.796 -1.704 2.201
H -3.535 -0.772 0.781
H 0.387 -0.190 -2.218
O 1.771 -0.115 1.302
C -1.621 0.407 -1.796
N -1.652 1.272 -2.849
C -2.765 1.944 -3.016
H 3.086 2.150 1.513
C -0.396 -1.227 -0.498
P 1.045 -2.287 -0.135
C 1.568 -1.498 1.448
C 2.324 -1.602 -1.250
H 3.087 0.059 2.880
H -1.497 -2.100 1.152
H -4.753 0.982 -0.632
H 2.420 -0.523 -1.149
C -3.863 1.049 -1.249
H 3.274 -2.072 -0.996
H 2.088 -1.863 -2.280
H 2.603 2.493 3.180

Structure: CCOC[P@](C)c1ccc2cncnc2c1

24
C6H13F3NP
C -1.413 0.911 -1.754
H 0.596 1.014 -1.268
P 1.262 -0.765 0.932
H -1.519 2.591 1.919
C -0.313 -0.478 0.012
H 0.456 -3.088 0.914
H 1.828 -2.118 -1.045
H -2.456 2.112 0.679
F -1.206 -0.011 -2.704
H 0.094 -2.260 2.443
F -1.466 2.099 -2.373
H 1.732 -2.825 2.119
C 2.317 -1.336 -0.462
H -0.434 2.984 -0.302
C -0.328 0.875 -0.699
H 2.556 -0.501 -1.119
H -1.127 -0.497 0.736
C 0.842 -2.394 1.663
F -2.635 0.683 -1.250
H -0.463 -1.292 -0.701
H 0.454 2.041 0.889
H 3.256 -1.722 -0.067
C -0.443 2.054 0.273
N -1.591 1.922 1.165

Structure: CP(C)C[C@H](CN)C(F)(F)F